Distorted molecules, calculated positions (Å), relaxed positions (Å), forces (eV/Å, ±0.009) and work on the way back, half of force times distance (eV). Atoms in the order of the SMILES, hydrogens last

**C/N=C(/CNC(C)=O)Cc1ccccc1**

31
positions, relaxed positions, forces, work
C 0.224 -0.600 -2.433 0.216 -0.560 -2.371 -1.677 0.556 3.799 0.136
N 1.014 -0.075 -1.209 0.981 -0.055 -1.245 -0.759 -0.255 -1.633 0.039
C 0.749 -0.483 -0.019 0.760 -0.511 -0.079 0.033 -1.261 -3.870 0.134
C 1.585 -0.025 1.025 1.557 0.039 1.072 -1.840 5.362 2.095 0.247
N 2.432 1.081 0.577 2.471 1.051 0.629 0.937 -1.409 6.624 0.212
C 3.386 1.595 1.488 3.342 1.626 1.488 -1.130 0.107 -0.615 0.027
C 4.336 2.565 0.844 4.278 2.646 0.889 -2.622 2.425 1.692 0.212
O 3.409 1.407 2.706 3.369 1.336 2.674 -0.397 -0.549 -1.636 0.054
C -0.221 -1.529 0.292 -0.258 -1.568 0.292 -2.202 -1.224 -0.573 0.065
C -1.716 -1.034 0.051 -1.687 -1.128 0.068 3.456 -3.401 0.144 0.211
C -2.576 -2.002 -0.520 -2.612 -1.993 -0.512 -2.394 5.161 1.279 0.071
C -3.874 -1.625 -0.712 -3.933 -1.601 -0.700 -0.593 1.362 0.343 0.036
C -4.299 -0.304 -0.289 -4.345 -0.332 -0.311 -4.864 -4.784 -3.705 0.220
C -3.511 0.506 0.264 -3.429 0.540 0.266 7.253 4.123 3.043 0.371
C -2.070 0.176 0.458 -2.109 0.145 0.453 -6.797 -2.213 -2.377 0.173
H 0.795 -0.453 -3.296 0.824 -0.480 -3.268 0.939 -0.023 -1.068 -0.001
H -0.106 -1.662 -2.251 -0.109 -1.596 -2.254 0.388 1.030 -0.551 0.034
H -0.702 0.061 -2.489 -0.673 0.058 -2.507 1.031 -0.949 -0.055 0.017
H 2.047 -0.753 1.561 2.093 -0.780 1.563 1.862 -2.293 1.159 0.075
H 0.840 0.383 1.853 0.872 0.434 1.829 1.260 -0.467 -1.271 0.024
H 2.459 1.217 -0.351 2.460 1.252 -0.357 0.383 0.590 -3.827 0.022
H 5.302 2.280 1.060 5.301 2.316 1.056 2.135 -0.520 0.103 -0.011
H 4.127 3.553 1.414 4.145 3.591 1.412 0.557 -1.471 -0.873 -0.022
H 4.108 2.773 -0.174 4.117 2.797 -0.177 0.194 -0.153 -0.868 0.000
H -0.074 -2.489 -0.298 -0.066 -2.475 -0.283 0.028 1.276 0.419 0.012
H -0.085 -1.824 1.318 -0.118 -1.829 1.343 -0.232 -0.122 0.580 0.011
H -2.329 -2.907 -0.787 -2.294 -2.980 -0.823 1.904 -4.522 -1.284 0.221
H -4.601 -2.246 -1.206 -4.637 -2.285 -1.154 -0.023 -0.276 0.010 0.006
H -5.324 0.012 -0.550 -5.371 -0.025 -0.458 0.529 -0.350 0.317 0.009
H -3.705 1.519 0.522 -3.739 1.530 0.570 -0.827 0.565 0.206 0.022
H -1.456 0.783 0.891 -1.404 0.836 0.896 3.468 3.682 2.394 0.194

Sum of the work: 2.819 eV. Energy above the relaxed shape: 2.736 eV

**C=C[C@@H](C[C@H](C=C)[C@H]1CO1)c1ccncc1**

33
positions, relaxed positions, forces, work
C 1.039 -3.175 -1.757 0.987 -3.033 -1.719 -0.506 10.713 7.575 0.918
C -0.065 -2.571 -1.246 -0.133 -2.561 -1.174 -1.297 -2.448 -0.096 0.028
C -0.152 -1.451 -0.311 -0.260 -1.336 -0.308 -2.711 3.454 -3.052 0.340
C 0.992 -0.644 -0.063 1.086 -0.671 -0.009 5.939 -0.978 2.306 0.355
C 0.905 0.449 1.066 1.004 0.504 0.972 4.415 1.161 -7.682 0.612
C 2.287 1.142 1.079 2.330 1.201 1.052 -1.198 -0.999 0.013 -0.055
C 2.499 2.379 0.655 2.532 2.474 0.715 4.158 0.480 1.618 0.140
C 0.627 -0.084 2.267 0.610 0.041 2.353 -2.435 0.024 9.127 0.415
C -0.052 0.972 3.283 -0.164 0.893 3.249 3.415 -11.627 5.200 0.180
O -0.755 -0.100 2.624 -0.778 -0.222 2.589 -0.118 -1.129 0.218 0.066
C -1.214 -0.316 -0.891 -1.214 -0.353 -0.956 1.701 -3.462 0.108 0.061
C -1.028 0.055 -2.326 -1.000 0.108 -2.254 -1.672 -0.872 7.156 0.211
C -1.730 0.989 -2.802 -1.887 1.022 -2.805 -7.082 5.019 -1.741 0.641
N -3.061 1.558 -2.089 -2.961 1.496 -2.167 4.460 -2.405 -1.328 0.349
C -3.110 0.984 -0.933 -3.163 1.047 -0.927 -3.244 1.459 3.379 0.142
C -2.231 0.086 -0.090 -2.329 0.137 -0.284 2.857 3.961 -13.662 1.286
H 1.892 -2.522 -1.526 1.947 -2.557 -1.572 0.398 -1.223 -0.491 0.044
H 0.983 -3.866 -2.335 0.970 -3.922 -2.332 -0.191 -8.159 -6.689 0.220
H -1.090 -3.010 -1.384 -1.067 -3.080 -1.367 1.103 0.152 -0.223 0.005
H -0.624 -1.573 0.586 -0.714 -1.643 0.637 -1.162 -1.658 2.348 0.170
H 1.527 -0.299 -0.977 1.526 -0.314 -0.943 -0.502 0.092 0.620 0.010
H 1.773 -1.357 0.497 1.772 -1.421 0.399 -0.908 0.936 -1.502 0.044
H 0.324 1.156 0.559 0.248 1.215 0.627 -1.915 1.344 0.673 0.135
H 3.080 0.498 1.446 3.168 0.604 1.400 0.214 0.342 0.049 0.026
H 1.827 3.100 0.305 1.720 3.095 0.359 -1.203 0.511 -0.476 0.050
H 3.584 2.801 0.878 3.511 2.925 0.782 -2.278 -0.849 -0.867 0.072
H 1.290 -0.818 2.873 1.270 -0.697 2.802 -1.098 1.026 -1.681 0.133
H -0.022 0.833 4.439 -0.063 0.785 4.321 0.199 0.528 -2.400 0.125
H -0.315 1.711 2.846 -0.486 1.863 2.892 -2.739 9.941 -4.517 0.886
H -0.275 -0.247 -2.850 -0.160 -0.249 -2.835 4.478 -2.404 -2.681 0.240
H -1.710 1.307 -3.842 -1.735 1.389 -3.812 0.246 0.222 0.323 0.011
H -4.105 1.336 -0.322 -4.036 1.434 -0.418 2.198 -0.894 -1.348 0.097
H -2.655 -0.026 0.700 -2.534 -0.173 0.731 -3.520 -2.257 9.722 0.104

Sum of the work: 8.060 eV. Energy above the relaxed shape: 8.203 eV

**C=CC[C@@H]1C(=O)N[C@@H]1c1ccc(N)cc1**

29
positions, relaxed positions, forces, work
C 1.063 0.404 2.390 1.063 0.404 2.390 -0.015 0.024 -0.036 0.000
C 1.687 1.259 1.582 1.687 1.259 1.582 -0.011 -0.006 0.016 0.000
C 1.013 2.048 0.502 1.013 2.048 0.502 0.006 -0.012 0.021 0.000
C 1.511 1.671 -0.882 1.511 1.671 -0.882 0.017 -0.002 -0.010 0.000
C 0.869 2.424 -2.057 0.869 2.424 -2.057 0.005 -0.036 0.022 0.000
O 0.778 3.575 -2.392 0.778 3.575 -2.392 -0.003 0.046 -0.012 0.000
N 0.414 1.257 -2.605 0.414 1.257 -2.605 -0.001 -0.027 -0.013 0.000
C 0.966 0.370 -1.579 0.966 0.370 -1.579 -0.037 0.028 0.012 0.000
C -0.029 -0.481 -0.847 -0.029 -0.481 -0.847 0.024 0.007 -0.020 0.000
C 0.373 -1.694 -0.293 0.373 -1.694 -0.293 0.006 -0.056 0.026 0.000
C -0.504 -2.477 0.443 -0.504 -2.477 0.443 0.044 0.028 -0.029 0.000
C -1.822 -2.065 0.641 -1.822 -2.065 0.641 -0.157 -0.008 0.045 0.000
N -2.693 -2.816 1.431 -2.693 -2.816 1.431 0.023 0.017 0.005 0.000
C -2.236 -0.856 0.077 -2.236 -0.856 0.077 -2.376 0.814 0.293 0.000
C -1.349 -0.080 -0.658 -1.349 -0.080 -0.658 -0.143 0.069 0.018 0.000
H 1.600 -0.144 3.151 1.600 -0.144 3.151 0.011 -0.010 0.015 0.000
H -0.002 0.226 2.303 -0.002 0.226 2.303 0.010 -0.001 0.000 0.000
H 2.759 1.401 1.684 2.759 1.401 1.684 0.002 0.004 -0.003 0.000
H -0.067 1.912 0.565 -0.067 1.912 0.565 -0.008 -0.003 -0.003 0.000
H 1.211 3.114 0.636 1.211 3.114 0.636 0.005 0.006 -0.003 0.000
H 2.600 1.728 -0.928 2.600 1.728 -0.928 -0.010 0.000 0.000 0.000
H -0.057 1.067 -3.474 -0.057 1.067 -3.474 0.002 0.002 0.008 0.000
H 1.776 -0.257 -1.955 1.776 -0.257 -1.955 0.010 -0.012 -0.005 0.000
H 1.393 -2.030 -0.431 1.393 -2.030 -0.431 0.000 0.004 0.001 0.000
H -0.166 -3.413 0.870 -0.166 -3.413 0.870 -0.015 0.009 -0.001 0.000
H -3.667 -2.671 1.229 -3.667 -2.671 1.229 -0.011 0.013 -0.009 0.000
H -2.470 -3.796 1.478 -2.470 -3.796 1.478 0.009 -0.026 0.002 0.000
H -3.359 -0.491 0.228 -3.257 -0.524 0.215 2.599 -0.861 -0.341 0.149
H -1.694 0.849 -1.093 -1.694 0.849 -1.093 0.013 -0.009 0.000 0.000

Sum of the work: 0.149 eV. Energy above the relaxed shape: 0.166 eV

**CC#CCC(=O)[C@@H](O)COC**

23
positions, relaxed positions, forces, work
C 0.584 3.854 0.876 0.611 3.819 0.848 5.075 3.162 -1.912 0.040
C 1.011 2.499 0.623 1.006 2.478 0.425 3.241 -9.802 -4.452 0.536
C 1.448 1.265 0.131 1.341 1.372 0.079 -3.899 10.479 3.930 0.667
C 1.632 -0.075 -0.356 1.735 0.037 -0.363 4.058 5.498 -5.685 0.537
C 0.699 -0.523 -1.454 0.833 -0.551 -1.432 8.159 0.804 4.018 0.580
O 1.195 -1.141 -2.283 1.283 -1.180 -2.360 2.877 -4.331 -5.955 0.440
C -0.561 -0.301 -1.405 -0.672 -0.377 -1.295 -11.958 -2.527 3.633 0.960
O -1.374 -0.982 -2.319 -1.328 -1.038 -2.340 3.591 -1.561 -2.743 0.155
C -1.115 -0.921 0.072 -1.133 -0.886 0.060 1.117 2.176 -2.234 0.041
O -0.577 -2.170 0.211 -0.540 -2.142 0.290 -0.175 -0.389 2.541 0.092
C -1.095 -2.732 1.511 -1.035 -2.744 1.465 10.160 -0.479 -1.852 0.350
H 0.608 4.650 -0.117 0.547 4.489 -0.006 -0.299 -2.519 2.796 0.367
H -0.269 3.838 1.397 -0.361 3.797 1.339 -3.642 0.271 1.352 0.123
H 1.331 4.313 1.658 1.337 4.227 1.548 -1.107 -0.603 -1.566 0.109
H 2.862 -0.013 -0.841 2.750 0.035 -0.756 -3.683 -0.653 1.139 0.239
H 1.674 -0.651 0.397 1.702 -0.661 0.477 0.151 -4.848 5.233 0.236
H -0.756 0.678 -1.464 -0.887 0.696 -1.339 -0.968 3.968 0.325 0.119
H -0.580 -1.458 -2.866 -0.638 -1.494 -2.839 -2.889 1.131 1.218 0.080
H -0.872 -0.175 0.800 -0.850 -0.175 0.846 0.793 0.183 0.995 0.032
H -2.165 -1.002 0.104 -2.225 -0.969 0.039 -1.518 0.255 -0.780 0.075
H -2.015 -2.831 1.481 -2.114 -2.909 1.394 -8.794 -1.394 -0.900 0.529
H -0.909 -2.175 2.422 -0.830 -2.124 2.343 0.914 0.491 -0.178 0.056
H -0.488 -3.678 1.420 -0.532 -3.700 1.576 -1.206 0.690 1.078 0.103

Sum of the work: 6.464 eV. Energy above the relaxed shape: 6.521 eV